Calculated enthalpies of isomers of C10H20N2O2S (gas phase, 298.15 K, ±0.011 eV)

isomer: ΔH relative to the lowest isomer listed (eV)
C[C@@H]1NCC[C@H]2CNCC[C@]21S(C)(=O)=O: 0.000
C[C@@H]1NCC[C@@H]2CNCC[C@@]21S(C)(=O)=O: 0.041
C[C@@H]1NCC[C@@H]2CNCC[C@]21S(C)(=O)=O: 0.043
C[C@@H]1NCC[C@H]2CNCC[C@@]21S(C)(=O)=O: 0.138